# Calculated electron affinities of radicals (isolated molecules, 298.15 K, ±0.5 kcal/mol)

radical	anion	electron affinity (kcal/mol)
[C]#Cn1ccnn1	[C-]#Cn1ccnn1	84.3
[CH2]C(=O)N(C)CC1CCC1	[CH2-]C(=O)N(C)CC1CCC1	37.3
[C]#CC1CCC(N(C)C)C1	[C-]#CC1CCC(N(C)C)C1	68.3
[CH2]S(=O)(=O)c1ccc(OC)[nH]1	[CH2-]S(=O)(=O)c1ccc(OC)[nH]1	51.0
COC1=CC=C(S(C)(=O)=O)[N]1	COc1ccc(S(C)(=O)=O)[n-]1	64.1
CSC1=N[N]C(C)=C1	CSc1cc(C)[n-]n1	59.1
CC(C)([S])CS	CC(C)([S-])CS	58.0
CC(C)(S)C[S]	CC(C)(S)C[S-]	56.3
CC(=O)[CH]CC(C(=O)O)C(C)C	CC(=O)[CH-]CC(C(=O)O)C(C)C	44.9
CC(=O)CC[C](C(=O)O)C(C)C	CC(=O)CC[C-](C(=O)O)C(C)C	42.9
CC(=O)CCC(C([O])=O)C(C)C	CC(=O)CCC(C(=O)[O-])C(C)C	85.4
CC(C)C[N]C(=O)OCS	CC(C)C[N-]C(=O)OCS	68.7
CC(C)CNC(=O)OC[S]	CC(C)CNC(=O)OC[S-]	55.3
[NH]C(=O)COc1cccc(-c2ccccc2)c1	[NH-]C(=O)COc1cccc(-c2ccccc2)c1	76.4
NC(=O)[CH]Oc1cccc(-c2ccccc2)c1	NC(=O)[CH-]Oc1cccc(-c2ccccc2)c1	36.8